# Electron affinities of radicals, computed (gas phase, 298.15 K, ±1.9 kJ/mol)

| radical | anion | electron affinity (kJ/mol) |
| --- | --- | --- |
| CN(C)[C]1COC1=O | CN(C)[C-]1COC1=O | 120.7 |
| C1Cc2onnc2C[N]1 | C1Cc2onnc2C[N-]1 | 146.6 |
| [NH]CC=NC[N+](=O)[O-] | [NH-]CC=NC[N+](=O)[O-] | 152.6 |
| N#C[CH]S(N)(=O)=O | N#C[CH-]S(N)(=O)=O | 301.0 |
| N#CCS([NH])(=O)=O | N#CCS([NH-])(=O)=O | 378.9 |